Conformers of CS[C@H](N)C(=O)NCC(C)(C)C, computed (gas phase, atoms numbered as in the SMILES, hydrogens last, ±0.1 kcal/mol)

| conformer | shape | energy above the lowest (kcal/mol) |
| --- | --- | --- |
| 1 | C1-S2-C3-N4 60°; S2-C3-N4-H17 37°; S2-C3-C5-O6 93°; C3-C5-N7-C8 171°; C5-N7-C8-C9 -100° | 0.00 |
| 2 | C1-S2-C3-N4 -167°; S2-C3-N4-H17 172°; S2-C3-C5-O6 -87°; C3-C5-N7-C8 -172°; C5-N7-C8-C9 97° | 0.83 |
| 3 | C1-S2-C3-N4 -63°; S2-C3-N4-H17 177°; S2-C3-C5-O6 132°; C3-C5-N7-C8 178°; C5-N7-C8-C9 -100° | 1.50 |
| 4 | C1-S2-C3-N4 -167°; S2-C3-N4-H17 74°; S2-C3-C5-O6 -54°; C3-C5-N7-C8 179°; C5-N7-C8-C9 104°; hydrogen bond N7-H···N4 2.13 Å | 1.82 |
| 5 | C1-S2-C3-N4 69°; S2-C3-N4-H17 43°; S2-C3-C5-O6 -75°; C3-C5-N7-C8 -177°; C5-N7-C8-C9 -102° | 2.12 |